Isomers (calculated, isolated molecules, 298.15 K):

**C8H14N2 (±0.02 eV)**

isomer,relative enthalpy (eV)
Cc1nc(C(C)(C)C)c[nH]1,0.000
Cc1c[nH]c(C(C)(C)C)n1,0.043
CCc1nc(C(C)C)c[nH]1,0.133
CCc1c[nH]c(C(C)C)n1,0.135
Cc1cc(C(C)(C)C)n[nH]1,0.580
CCc1cc(C(C)C)n[nH]1,0.687
CCc1cc(C(C)C)[nH]n1,0.699
CCc1ccc(N(C)C)[nH]1,1.087

**C14H20N2 (±0.03 eV)**

isomer,relative enthalpy (eV)
CN(C)c1cccc2cc(C(C)(C)C)[nH]c12,0.000
CN(C)c1cc2cccc(C(C)(C)C)c2[nH]1,0.092
CN(C)c1ccc2c(C(C)(C)C)c[nH]c2c1,0.143
CN(C)c1c[nH]c2cc(C(C)(C)C)ccc12,0.233
c1ccc(CN2CCN(C3CC3)CC2)cc1,1.545

**C6H8BNO4 (±0.02 eV)**

isomer,relative enthalpy (eV)
C=C[C@H]1C(=O)NC(=O)[C@@H]1B(O)O,0.000
C=C/C=C(\B(O)O)C(=O)C(N)=O,0.989
O=N[C@H](CB(O)O)c1ccco1,3.497

**C9H14F3NO4S (±0.012 eV)**

isomer,relative enthalpy (eV)
CS[C@H]1[C@H](C[N+](=O)[O-])O[C@H](C)C[C@@H]1OC(F)(F)F,0.000
CS[C@H]1[C@H](OC(F)(F)F)C[C@@H](C)O[C@H]1C[N+](=O)[O-],0.004
CS[C@H]1[C@@H](C[N+](=O)[O-])O[C@@H](C)C[C@H]1OC(F)(F)F,0.030
CS[C@H]1[C@@H](C[N+](=O)[O-])O[C@H](C)C[C@H]1OC(F)(F)F,0.116

**C11H13N5OS (±0.03 eV)**

isomer,relative enthalpy (eV)
O=C(Cc1csnn1)[C@H]1CCCc2[nH]nnc2C1,0.000
c1nc(NC[C@H]2OCS[C@H]3C[C@@H]23)c2n[nH]cc2n1,0.085

**C6H3N3O (±0.02 eV)**

isomer,relative enthalpy (eV)
N#Cc1cnc(C=O)nc1,0.000
N#Cc1ccnc(C=O)n1,0.056
N#Cc1cnnc(C=O)c1,0.837
N#Cc1ccc(C=O)nn1,0.857